Distorted molecules, calculated forces (eV/Å, ±0.009) and positions (Å). Atoms in the order of the SMILES, hydrogens last

# COC/C=C/C(=O)OCOC(C)=O

Energy above the relaxed shape: 1.855 eV

atom Fx Fy Fz x y z
C1 -0.608 -4.284 -2.726 1.422 2.349 -4.369
O2 -0.163 -0.283 3.058 0.997 1.807 -3.175
C3 1.878 3.222 -5.154 -0.431 1.751 -2.868
C4 6.206 -2.021 2.158 -0.782 1.379 -1.572
C5 -2.343 0.746 0.142 0.172 0.927 -0.694
C6 4.322 -0.963 -0.781 -0.328 0.505 0.644
O7 -4.003 0.235 1.235 -1.423 0.440 1.003
O8 0.795 0.953 -0.229 0.738 0.036 1.419
C9 -3.736 -0.226 -1.693 0.457 -0.388 2.723
O10 0.513 0.315 1.808 -0.029 -1.757 2.482
C11 0.576 1.441 -4.229 -0.372 -2.416 3.677
C12 -1.703 -0.526 1.161 -0.768 -3.773 3.369
O13 0.067 0.986 3.170 -0.331 -1.835 4.686
H14 1.252 2.340 1.180 0.931 1.551 -5.194
H15 -1.547 0.504 0.461 2.545 2.204 -4.483
H16 -0.179 1.111 -0.129 1.067 3.325 -4.574
H17 0.045 -0.190 0.449 -0.825 2.766 -3.115
H18 -0.668 -0.970 0.057 -0.837 1.207 -3.708
H19 -4.613 -0.152 1.205 -1.726 1.271 -1.329
H20 0.632 0.108 -0.340 1.215 0.892 -0.869
H21 1.421 -0.312 0.336 1.266 -0.313 3.386
H22 0.615 -0.759 -0.260 -0.382 0.237 3.130
H23 -0.482 -0.301 0.190 -1.000 -4.224 4.321
H24 1.273 -0.874 -1.167 0.054 -4.299 3.014
H25 0.449 -0.100 0.096 -1.633 -3.790 2.697

# COC(=O)[C@@H](F)COC(C)=O

Energy above the relaxed shape: 3.798 eV

atom Fx Fy Fz x y z
C1 2.790 1.882 -0.903 2.697 -0.910 -0.172
O2 3.202 -4.353 0.412 2.061 0.250 0.536
C3 0.325 2.975 20.749 1.210 0.810 -0.247
O4 -3.135 -0.607 -22.207 1.016 0.835 -1.270
C5 -1.733 3.733 0.807 0.370 1.599 0.770
F6 1.427 -2.154 0.450 -0.248 2.842 0.173
C7 -2.394 -0.565 3.227 -0.823 0.882 1.342
O8 1.648 1.913 -0.185 -1.847 0.313 0.413
C9 2.948 -6.167 3.462 -1.470 -0.763 -0.233
C10 -0.880 3.043 -1.731 -2.340 -1.240 -1.289
O11 -2.195 4.202 -1.571 -0.594 -1.629 0.218
H12 -0.848 -0.597 0.654 3.276 -0.426 -1.020
H13 -0.323 -0.156 0.579 1.982 -1.584 -0.621
H14 -1.724 0.375 0.092 3.555 -1.357 0.407
H15 -1.118 -0.873 -1.062 1.033 2.026 1.601
H16 2.198 -1.684 -2.499 -1.525 1.575 2.123
H17 -0.050 0.845 -0.407 -0.488 -0.007 1.934
H18 -0.145 -1.194 -0.002 -2.142 -0.484 -2.101
H19 -0.561 -0.085 0.304 -3.356 -0.983 -1.046
H20 0.569 -0.535 -0.169 -2.268 -2.262 -1.562

# C=CC[C@@H](C=C)OC/C=C\Cl

Energy above the relaxed shape: 1.264 eV

atom Fx Fy Fz x y z
C1 0.020 0.004 -0.011 0.076 3.702 -1.502
C2 -0.003 0.001 -0.005 -0.629 2.750 -0.892
C3 -0.012 0.023 -0.003 -0.558 1.299 -1.250
C4 -0.018 -0.003 -0.044 -0.043 0.434 -0.105
C5 -0.008 -0.005 -0.001 -0.952 0.473 1.087
C6 -0.018 0.001 0.021 -0.595 0.933 2.284
O7 -0.023 0.127 0.084 0.050 -0.885 -0.628
C8 0.113 0.679 -0.378 0.747 -1.768 0.231
C9 0.267 7.355 -2.828 0.790 -3.098 -0.438
C10 -0.011 -11.751 -0.669 0.718 -4.093 0.271
Cl11 -0.170 0.519 1.805 0.583 -4.469 1.878
H12 -0.001 -0.004 -0.003 -0.007 4.739 -1.208
H13 -0.015 0.002 0.014 0.751 3.467 -2.315
H14 0.003 0.001 -0.001 -1.293 3.022 -0.080
H15 0.009 -0.002 0.000 -1.549 0.926 -1.525
H16 -0.005 -0.003 0.010 0.098 1.154 -2.108
H17 0.007 0.006 0.003 0.956 0.779 0.191
H18 0.010 0.003 0.008 -1.956 0.097 0.917
H19 -0.003 -0.005 -0.002 0.406 1.307 2.462
H20 0.015 -0.001 -0.018 -1.289 0.957 3.112
H21 0.001 0.070 0.010 1.767 -1.394 0.394
H22 -0.015 0.013 0.000 0.263 -1.838 1.207
H23 -0.009 -0.278 0.194 0.885 -3.092 -1.516
H24 -0.136 3.249 1.819 0.770 -5.218 -0.365

# C[S@@](=O)[C@H]1O[C@@H]1[C@H]1CO1

Energy above the relaxed shape: 7.749 eV

atom Fx Fy Fz x y z
C1 -2.799 -0.508 -1.338 -1.598 2.245 -1.198
S2 -0.426 0.149 -1.394 -1.854 0.496 -0.534
O3 1.213 2.061 1.754 -2.254 -0.488 -1.658
C4 -11.458 3.613 9.178 -0.059 0.382 -0.142
O5 -0.431 -0.241 0.988 0.357 1.153 0.889
C6 2.024 -2.422 10.223 0.129 -0.377 0.945
C7 -15.518 1.455 -26.588 1.370 -1.176 1.486
C8 2.391 -1.974 3.236 1.533 -2.175 0.263
O9 -2.854 -0.394 0.902 2.432 -1.075 0.161
H10 2.835 -0.319 0.573 -2.725 2.521 -1.528
H11 -0.304 -0.431 0.459 -1.185 2.975 -0.504
H12 -0.470 -0.076 -0.044 -0.912 2.182 -2.051
H13 10.780 -3.053 -15.330 0.413 0.189 -0.802
H14 0.347 1.113 -1.484 -0.678 -0.728 1.676
H15 14.590 -1.225 19.056 1.893 -1.232 2.088
H16 0.920 1.900 0.570 0.729 -2.628 -0.416
H17 -0.839 0.352 -0.762 2.160 -3.025 0.658

# C#CC[C@@H](Br)OC(C)=O

Energy above the relaxed shape: 0.272 eV

atom Fx Fy Fz x y z
C1 -0.290 -0.904 -0.021 1.695 -2.367 1.024
C2 0.576 -0.114 0.223 1.726 -1.172 0.893
C3 -0.186 -0.115 -1.906 1.850 0.270 0.789
C4 1.325 0.606 -1.103 0.454 0.853 0.736
Br5 -0.077 0.549 0.062 0.633 2.785 0.727
O6 -2.606 -0.407 -0.505 -0.115 0.437 -0.448
C7 0.652 0.784 1.270 -1.562 0.389 -0.437
C8 -0.041 -1.225 1.033 -2.108 -0.028 -1.762
O9 1.056 -0.429 -1.125 -2.209 0.682 0.544
H10 0.108 0.571 -0.006 1.592 -3.436 1.098
H11 -0.735 -0.260 0.911 2.413 0.545 -0.152
H12 0.618 0.313 1.110 2.381 0.701 1.589
H13 -0.858 -0.401 1.131 -0.134 0.637 1.574
H14 0.286 0.591 -0.781 -1.855 0.695 -2.493
H15 -0.264 0.400 -0.218 -1.638 -0.996 -1.997
H16 0.434 0.041 -0.076 -3.195 -0.135 -1.668

# OB(O)[C@@H]1O[C@@H]1Cc1ccccc1

Energy above the relaxed shape: 2.286 eV

atom Fx Fy Fz x y z
O1 0.847 2.275 -1.300 -3.049 0.053 -1.831
B2 -2.445 0.471 -0.244 -1.750 -0.176 -2.177
O3 -0.167 3.589 -1.789 -1.165 0.618 -3.048
C4 3.248 -4.628 -0.395 -1.097 -1.419 -1.688
O5 -1.439 0.269 0.195 -1.881 -2.282 -0.824
C6 1.060 -0.310 -0.123 -0.768 -1.674 -0.251
C7 -1.365 2.139 -1.711 -0.933 -0.603 0.783
C8 -1.501 -3.808 1.988 0.317 0.245 0.993
C9 7.037 0.882 7.903 0.828 0.993 -0.014
C10 -2.222 -2.259 0.575 2.138 1.663 0.336
C11 -4.388 -0.768 -2.162 2.855 1.410 1.557
C12 0.801 0.028 -0.273 2.166 0.567 2.505
C13 4.378 5.308 -3.868 0.925 -0.100 2.251
H14 -1.040 -2.075 1.592 -3.384 -0.651 -1.353
H15 1.435 -2.424 0.798 -1.728 1.438 -3.313
H16 -1.186 2.285 1.285 -0.488 -2.170 -2.400
H17 0.084 0.445 -0.067 0.004 -2.422 -0.043
H18 0.360 -0.792 0.394 -1.706 0.116 0.384
H19 -0.005 -0.374 0.680 -1.343 -0.982 1.694
H20 -3.138 1.218 -6.045 0.390 1.165 -0.836
H21 0.995 0.829 -0.517 2.449 2.301 -0.440
H22 1.014 0.189 0.712 3.739 1.963 1.682
H23 -0.509 -0.303 -0.011 2.724 0.450 3.436
H24 -1.857 -2.183 2.382 0.516 -0.622 2.994

# N=C(O)CC(F)F

Energy above the relaxed shape: 0.147 eV

atom Fx Fy Fz x y z
N1 0.230 -1.288 -1.145 -1.686 -0.112 -1.273
C2 -0.220 0.158 0.756 -0.487 -0.191 -0.910
O3 0.151 -0.270 -0.337 0.317 -1.168 -1.355
C4 0.162 0.809 0.272 0.206 0.686 0.084
C5 -0.082 0.272 1.580 0.783 -0.087 1.234
F6 -0.866 -1.266 -1.260 1.455 0.807 2.107
F7 1.066 0.485 -0.660 -0.260 -0.640 1.974
H8 -0.654 1.142 0.671 -2.168 0.620 -0.833
H9 0.071 0.165 0.139 -0.209 -1.717 -1.957
H10 0.027 -0.024 0.107 1.026 1.197 -0.427
H11 0.294 -0.545 -0.378 -0.467 1.458 0.508
H12 -0.179 0.363 0.257 1.468 -0.896 0.951

# O=C[C@@H]1C[C@@H]1c1ccc(C(F)(F)F)cc1

Energy above the relaxed shape: 1.818 eV

atom Fx Fy Fz x y z
O1 0.283 0.680 0.646 2.102 1.975 2.730
C2 -0.733 -1.711 -0.764 1.998 1.377 1.701
C3 0.552 1.851 2.288 2.416 -0.090 1.581
C4 2.734 -1.023 -1.337 2.896 -0.586 0.276
C5 -1.392 0.102 -1.652 1.618 -1.053 0.816
C6 -1.975 1.785 -1.114 0.326 -0.705 0.176
C7 2.045 -0.522 -5.104 -0.808 -0.401 1.056
C8 -3.154 0.417 1.605 -1.956 -0.007 0.416
C9 -3.916 1.236 0.312 -2.059 0.131 -0.963
C10 -0.305 -8.270 5.250 -3.387 0.646 -1.677
F11 -0.314 6.267 -1.580 -3.394 1.819 -1.940
F12 1.132 1.359 -0.489 -4.464 0.305 -0.781
F13 0.582 -0.082 -1.679 -3.730 -0.113 -2.693
C14 2.831 0.033 -3.658 -1.052 -0.117 -1.773
C15 0.581 -1.201 4.721 0.169 -0.477 -1.275
H16 0.524 -0.176 0.201 1.456 1.819 0.824
H17 -0.086 0.439 -0.774 2.840 -0.479 2.526
H18 -1.305 1.093 0.173 3.775 -1.309 0.250
H19 -0.376 -0.360 0.412 2.951 0.137 -0.549
H20 0.123 -1.307 0.582 1.615 -2.017 1.220
H21 -0.076 -0.186 2.724 -0.641 -0.478 2.056
H22 1.847 -0.123 -0.831 -2.936 0.163 1.000
H23 -0.532 -0.130 1.051 -1.063 0.037 -2.880
H24 0.928 -0.167 -0.983 1.020 -0.658 -1.855